Calculated enthalpies of homolysis (gas phase, 298.15 K, some bonds left out, from a machine-learned potential, ±0.03 eV)

**CC(Cn1nccc1N)C(O)(C(F)=CN)N(O)c1nnn[nH]1**

| bond | radicals formed | enthalpy of homolysis (eV) |
| --- | --- | --- |
| C-C | [CH3] (methyl radical) + NC=C(F)C(O)([CH]Cn1nccc1N)N(O)c1nnn[nH]1 | 3.939 |
| C-C | C[CH]C(O)(C(F)=CN)N(O)c1nnn[nH]1 + [CH2]n1nccc1N | 4.056 |
| C-N | [CH2]C(C)C(O)(C(F)=CN)N(O)c1nnn[nH]1 + NC1=CC=N[N]1 | 3.842 |
| C-N | CC(Cn1[c]ccn1)C(O)(C(F)=CN)N(O)c1nnn[nH]1 + [NH2] (amino radical) | 4.911 |
| C-C | C[CH]Cn1nccc1N + NC=C(F)[C](O)N(O)c1nnn[nH]1 | 3.811 |
| C-O | CC(Cn1nccc1N)[C](C(F)=CN)N(O)c1nnn[nH]1 + [OH] (hydroxyl radical) | 3.717 |
| C-C | CC(Cn1nccc1N)[C](O)N(O)c1nnn[nH]1 + NC=[C]F | 4.392 |
| C-F | CC(Cn1nccc1N)C(O)([C]=CN)N(O)c1nnn[nH]1 + [F] (fluorine atom) | 5.355 |
| C-N | [CH]=C(F)C(O)(C(C)Cn1nccc1N)N(O)c1nnn[nH]1 + [NH2] (amino radical) | 4.565 |
| C-N | CC(Cn1nccc1N)[C](O)C(F)=CN + O[N]c1nnn[nH]1 | 2.659 |
| N-O | CC(Cn1nccc1N)C(O)([N]c1nnn[nH]1)C(F)=CN + [OH] (hydroxyl radical) | 2.542 |
| C-N | CC(Cn1nccc1N)C(O)([N]O)C(F)=CN + [c]1nnn[nH]1 | 4.323 |
| C-H | [CH2]C(Cn1nccc1N)C(O)(C(F)=CN)N(O)c1nnn[nH]1 + [H] (hydrogen atom) | 4.466 |
| C-H | C[C](Cn1nccc1N)C(O)(C(F)=CN)N(O)c1nnn[nH]1 + [H] (hydrogen atom) | 4.292 |
| C-H | CC([CH]n1nccc1N)C(O)(C(F)=CN)N(O)c1nnn[nH]1 + [H] (hydrogen atom) | 4.070 |
| C-H | CC(Cn1n[c]cc1N)C(O)(C(F)=CN)N(O)c1nnn[nH]1 + [H] (hydrogen atom) | 5.071 |
| C-H | CC(Cn1nc[c]c1N)C(O)(C(F)=CN)N(O)c1nnn[nH]1 + [H] (hydrogen atom) | 5.255 |
| N-H | CC(Cn1nccc1[NH])C(O)(C(F)=CN)N(O)c1nnn[nH]1 + [H] (hydrogen atom) | 3.883 |
| O-H | CC(Cn1nccc1N)C([O])(C(F)=CN)N(O)c1nnn[nH]1 + [H] (hydrogen atom) | 4.887 |
| C-H | CC(Cn1nccc1N)C(O)(C(F)=[C]N)N(O)c1nnn[nH]1 + [H] (hydrogen atom) | 4.743 |
| N-H | CC(Cn1nccc1N)C(O)(C(F)=C[NH])N(O)c1nnn[nH]1 + [H] (hydrogen atom) | 3.903 |
| O-H | CC(Cn1nccc1N)C(O)(C(F)=CN)N([O])c1nnn[nH]1 + [H] (hydrogen atom) | 3.492 |
| N-H | CC(Cn1nccc1N)C(O)(C(F)=CN)N(O)C1=NN=N[N]1 + [H] (hydrogen atom) | 4.122 |

**CC(F)(CC=O)N1CCC(F)C(COc2cnc[nH]2)([N+](=O)[O-])C1**

| bond | radicals formed | enthalpy of homolysis (eV) |
| --- | --- | --- |
| C-C | [CH3] (methyl radical) + O=CC[C](F)N1CCC(F)C(COc2cnc[nH]2)([N+](=O)[O-])C1 | 3.925 |
| C-F | C[C](CC=O)N1CCC(F)C(COc2cnc[nH]2)([N+](=O)[O-])C1 + [F] (fluorine atom) | 4.935 |
| C-C | C[C](F)N1CCC(F)C(COc2cnc[nH]2)([N+](=O)[O-])C1 + [CH2]C=O | 3.450 |
| C-C | [CH2]C(C)(F)N1CCC(F)C(COc2cnc[nH]2)([N+](=O)[O-])C1 + [CH]=O (formyl radical) | 3.625 |
| C-N | C[C](F)CC=O + O=[N+]([O-])C1(COc2cnc[nH]2)C[N]CCC1F | 3.745 |
| C-F | CC(F)(CC=O)N1CC[CH]C(COc2cnc[nH]2)([N+](=O)[O-])C1 + [F] (fluorine atom) | 4.830 |
| C-O | [CH2]C1([N+](=O)[O-])CN(C(C)(F)CC=O)CCC1F + [O]c1cnc[nH]1 | 2.185 |
| C-O | CC(F)(CC=O)N1CCC(F)C(C[O])([N+](=O)[O-])C1 + [c]1cnc[nH]1 | 4.573 |
| C-H | [CH2]C(F)(CC=O)N1CCC(F)C(COc2cnc[nH]2)([N+](=O)[O-])C1 + [H] (hydrogen atom) | 4.487 |
| C-H | CC(F)([CH]C=O)N1CCC(F)C(COc2cnc[nH]2)([N+](=O)[O-])C1 + [H] (hydrogen atom) | 4.049 |
| C-H | CC(F)(C[C]=O)N1CCC(F)C(COc2cnc[nH]2)([N+](=O)[O-])C1 + [H] (hydrogen atom) | 3.877 |
| C-H | CC(F)(CC=O)N1[CH]CC(F)C(COc2cnc[nH]2)([N+](=O)[O-])C1 + [H] (hydrogen atom) | 4.223 |
| C-H | CC(F)(CC=O)N1C[CH]C(F)C(COc2cnc[nH]2)([N+](=O)[O-])C1 + [H] (hydrogen atom) | 4.421 |
| C-H | CC(F)(CC=O)N1CC[C](F)C(COc2cnc[nH]2)([N+](=O)[O-])C1 + [H] (hydrogen atom) | 4.254 |
| C-H | CC(F)(CC=O)N1CCC(F)C([CH]Oc2cnc[nH]2)([N+](=O)[O-])C1 + [H] (hydrogen atom) | 4.262 |
| C-H | CC(F)(CC=O)N1CCC(F)C(COc2[c]nc[nH]2)([N+](=O)[O-])C1 + [H] (hydrogen atom) | 5.184 |
| C-H | CC(F)(CC=O)N1CCC(F)C(COc2cn[c][nH]2)([N+](=O)[O-])C1 + [H] (hydrogen atom) | 5.095 |
| N-H | CC(F)(CC=O)N1CCC(F)C(COC2=CN=C[N]2)([N+](=O)[O-])C1 + [H] (hydrogen atom) | 3.537 |
| C-H | CC(F)(CC=O)N1[CH]C(COc2cnc[nH]2)([N+](=O)[O-])C(F)CC1 + [H] (hydrogen atom) | 4.085 |

**CC(F)(COC(F)(F)F)c1ccncc1C(F)F**

| bond | radicals formed | enthalpy of homolysis (eV) |
| --- | --- | --- |
| C-C | [CH3] (methyl radical) + F[C](COC(F)(F)F)c1ccncc1C(F)F | 3.585 |
| C-F | C[C](COC(F)(F)F)c1ccncc1C(F)F + [F] (fluorine atom) | 4.621 |
| C-C | C[C](F)c1ccncc1C(F)F + [CH2]OC(F)(F)F | 3.376 |
| C-O | [CH2]C(C)(F)c1ccncc1C(F)F + [O]C(F)(F)F | 4.250 |
| C-O | CC(F)(C[O])c1ccncc1C(F)F + F[C](F)F | 4.479 |
| C-F | CC(F)(CO[C](F)F)c1ccncc1C(F)F + [F] (fluorine atom) | 5.557 |
| C-C | C[C](F)COC(F)(F)F + FC(F)c1[c]ccnc1 | 4.299 |
| C-C | CC(F)(COC(F)(F)F)c1[c]cncc1 + F[CH]F | 4.432 |
| C-F | CC(F)(COC(F)(F)F)c1ccncc1[CH]F + [F] (fluorine atom) | 4.664 |
| C-H | [CH2]C(F)(COC(F)(F)F)c1ccncc1C(F)F + [H] (hydrogen atom) | 4.495 |
| C-H | CC(F)([CH]OC(F)(F)F)c1ccncc1C(F)F + [H] (hydrogen atom) | 4.291 |
| C-H | CC(F)(COC(F)(F)F)c1[c]cncc1C(F)F + [H] (hydrogen atom) | 4.875 |
| C-H | CC(F)(COC(F)(F)F)c1c[c]ncc1C(F)F + [H] (hydrogen atom) | 4.685 |
| C-H | CC(F)(COC(F)(F)F)c1ccn[c]c1C(F)F + [H] (hydrogen atom) | 4.693 |
| C-H | CC(F)(COC(F)(F)F)c1ccncc1[C](F)F + [H] (hydrogen atom) | 4.180 |